Conformers, calculated (isolated molecules, atoms numbered as in the SMILES, hydrogens last, machine-learned potential, ±0.1 kcal/mol):

**NCCC(=O)OC(=O)CN**

conformer	shape	ΔE (kcal/mol)
1	H11-N1-C2-C3 -73°; N1-C2-C3-C4 66°; C2-C3-C4-O5 2°; C3-C4-O6-C7 154°; C4-O6-C7-O8 -29°	0.00
2	H11-N1-C2-C3 -166°; N1-C2-C3-C4 -64°; C2-C3-C4-O5 -6°; C3-C4-O6-C7 -170°; C4-O6-C7-O8 -149°	0.42
3	H11-N1-C2-C3 61°; N1-C2-C3-C4 -64°; C2-C3-C4-O5 -6°; C3-C4-O6-C7 157°; C4-O6-C7-O8 143°	1.23
4	H11-N1-C2-C3 -75°; N1-C2-C3-C4 66°; C2-C3-C4-O5 5°; C3-C4-O6-C7 -170°; C4-O6-C7-O8 -153°	1.75
5	H11-N1-C2-C3 -70°; N1-C2-C3-C4 81°; C2-C3-C4-O5 131°; C3-C4-O6-C7 -173°; C4-O6-C7-O8 -154°	2.41

**NCCC(=O)OC(=O)COC(F)(F)F**

conformer	shape	ΔE (kcal/mol)
1	H15-N1-C2-C3 68°; N1-C2-C3-C4 52°; C2-C3-C4-O5 69°; C3-C4-O6-C7 157°; C4-O6-C7-O8 152°	0.00
2	H15-N1-C2-C3 67°; N1-C2-C3-C4 74°; C2-C3-C4-O5 115°; C3-C4-O6-C7 -39°; C4-O6-C7-O8 -21°	0.33
3	H15-N1-C2-C3 164°; N1-C2-C3-C4 65°; C2-C3-C4-O5 5°; C3-C4-O6-C7 173°; C4-O6-C7-O8 152°	0.45
4	H15-N1-C2-C3 166°; N1-C2-C3-C4 66°; C2-C3-C4-O5 2°; C3-C4-O6-C7 -175°; C4-O6-C7-O8 -161°	0.66
5	H15-N1-C2-C3 -61°; N1-C2-C3-C4 -180°; C2-C3-C4-O5 93°; C3-C4-O6-C7 164°; C4-O6-C7-O8 133°	1.22

**NCCC(=O)OC(=O)C[SiH3]**

conformer	shape	ΔE (kcal/mol)
1	H11-N1-C2-C3 -166°; N1-C2-C3-C4 -63°; C2-C3-C4-O5 -14°; C3-C4-O6-C7 42°; C4-O6-C7-O8 15°	0.00
2	H11-N1-C2-C3 -75°; N1-C2-C3-C4 65°; C2-C3-C4-O5 7°; C3-C4-O6-C7 -154°; C4-O6-C7-O8 31°	0.04
3	H11-N1-C2-C3 166°; N1-C2-C3-C4 64°; C2-C3-C4-O5 5°; C3-C4-O6-C7 170°; C4-O6-C7-O8 138°	0.79
4	H11-N1-C2-C3 69°; N1-C2-C3-C4 178°; C2-C3-C4-O5 -1°; C3-C4-O6-C7 -171°; C4-O6-C7-O8 -138°	1.47
5	H11-N1-C2-C3 -175°; N1-C2-C3-C4 74°; C2-C3-C4-O5 118°; C3-C4-O6-C7 -43°; C4-O6-C7-O8 -20°	1.55

**NCCC(=O)OC(=O)Cc1ccc(F)cc1**

conformer	shape	ΔE (kcal/mol)
1	H17-N1-C2-C3 170°; N1-C2-C3-C4 -57°; C2-C3-C4-O5 125°; C3-C4-O6-C7 -166°; C4-O6-C7-O8 -142°	0.00
2	H17-N1-C2-C3 166°; N1-C2-C3-C4 64°; C2-C3-C4-O5 6°; C3-C4-O6-C7 171°; C4-O6-C7-O8 136°	0.06
3	H17-N1-C2-C3 -172°; N1-C2-C3-C4 176°; C2-C3-C4-O5 -19°; C3-C4-O6-C7 41°; C4-O6-C7-O8 16°	0.95
4	H17-N1-C2-C3 -168°; N1-C2-C3-C4 -175°; C2-C3-C4-O5 57°; C3-C4-O6-C7 56°; C4-O6-C7-O8 13°	0.99
5	H17-N1-C2-C3 -70°; N1-C2-C3-C4 -178°; C2-C3-C4-O5 -5°; C3-C4-O6-C7 177°; C4-O6-C7-O8 115°	1.45

**NCCC(=O)OC(=O)Cc1ccccc1**

conformer	shape	ΔE (kcal/mol)
1	H16-N1-C2-C3 70°; N1-C2-C3-C4 -67°; C2-C3-C4-O5 128°; C3-C4-O6-C7 174°; C4-O6-C7-O8 143°	0.00
2	H16-N1-C2-C3 -172°; N1-C2-C3-C4 177°; C2-C3-C4-O5 -118°; C3-C4-O6-C7 -163°; C4-O6-C7-O8 -143°	0.85
3	H16-N1-C2-C3 -72°; N1-C2-C3-C4 70°; C2-C3-C4-O5 -12°; C3-C4-O6-C7 34°; C4-O6-C7-O8 21°	1.02
4	H16-N1-C2-C3 -67°; N1-C2-C3-C4 -62°; C2-C3-C4-O5 -57°; C3-C4-O6-C7 49°; C4-O6-C7-O8 21°	1.05
5	H16-N1-C2-C3 -74°; N1-C2-C3-C4 -176°; C2-C3-C4-O5 56°; C3-C4-O6-C7 54°; C4-O6-C7-O8 11°	2.06

**NCCC(=O)OC(=O)Cc1cccs1**

conformer	shape	ΔE (kcal/mol)
1	H15-N1-C2-C3 61°; N1-C2-C3-C4 -65°; C2-C3-C4-O5 -5°; C3-C4-O6-C7 158°; C4-O6-C7-O8 139°	0.00
2	H15-N1-C2-C3 -169°; N1-C2-C3-C4 72°; C2-C3-C4-O5 16°; C3-C4-O6-C7 171°; C4-O6-C7-O8 133°	0.89
3	H15-N1-C2-C3 -166°; N1-C2-C3-C4 -63°; C2-C3-C4-O5 -12°; C3-C4-O6-C7 44°; C4-O6-C7-O8 21°	0.92
4	H15-N1-C2-C3 171°; N1-C2-C3-C4 -177°; C2-C3-C4-O5 53°; C3-C4-O6-C7 57°; C4-O6-C7-O8 13°	2.39
5	H15-N1-C2-C3 71°; N1-C2-C3-C4 -178°; C2-C3-C4-O5 124°; C3-C4-O6-C7 -170°; C4-O6-C7-O8 -135°	2.43